## Isomers (calculated, isolated molecules, 298.15 K)

### C15H23N5OS (±0.3 kcal/mol)

{"isomer": "COc1cc(/N=C/C(=C\\C(C)C)[C@@]2(C)CNCS2)nnc1N", "relative_enthalpy_kcal_per_mol": 0.0}
{"isomer": "COc1cc(/N=C\\C(=C/C(C)C)[C@@]2(C)CNCS2)nnc1N", "relative_enthalpy_kcal_per_mol": 2.1}
{"isomer": "COc1cc(/N=C/C(=C/C(C)C)[C@@]2(C)CNCS2)nnc1N", "relative_enthalpy_kcal_per_mol": 3.3}
{"isomer": "COc1cc(/N=C\\C(=C\\C(C)C)[C@@]2(C)CNCS2)nnc1N", "relative_enthalpy_kcal_per_mol": 7.5}

### C8H7FO3 (±0.5 kcal/mol)

{"isomer": "O=C(O)c1cccc(OCF)c1", "relative_enthalpy_kcal_per_mol": 0.0}
{"isomer": "CC(=O)Oc1cccc(F)c1O", "relative_enthalpy_kcal_per_mol": 6.3}
{"isomer": "O=C(O)COc1cccc(F)c1", "relative_enthalpy_kcal_per_mol": 8.6}
{"isomer": "CC(=O)c1cc(C(C)=O)c(F)o1", "relative_enthalpy_kcal_per_mol": 24.8}
{"isomer": "C=Cc1ccoc1C(=O)OCF", "relative_enthalpy_kcal_per_mol": 31.1}

### C17H21NOSSi (±0.3 kcal/mol)

{"isomer": "C[Si](C)(C)[C@@]1(Oc2nccc3ccccc23)CS[C@@H]2C[C@@H]21", "relative_enthalpy_kcal_per_mol": 0.0}
{"isomer": "C[Si](C)(C)[C@@]1(Oc2nccc3ccccc23)CS[C@H]2C[C@H]21", "relative_enthalpy_kcal_per_mol": 0.3}

### C5H9NO (±0.17 kcal/mol)

{"isomer": "O[C@@H]1C[N@@]1C1CC1", "relative_enthalpy_kcal_per_mol": 0.0}
{"isomer": "O[C@@H]1C[N@]1C1CC1", "relative_enthalpy_kcal_per_mol": 2.2}